Vibrations of NCON[C@]12CN[C@H](C(=O)O)[C@H](C(=O)O)[C@]1(O)[C@H]2N, C9H16N4O6 (computed, gas phase, harmonic):

Harmonic vibrations (cm^-1): 36, 42, 72, 77, 83, 114, 129, 147, 150, 162, 190, 218, 236, 262, 271, 310, 327, 354, 361, 367, 409, 429, 476, 477, 505, 508, 548, 559, 618, 633, 658, 662, 666, 712, 731, 765, 780, 803, 815, 819, 865, 909, 922, 940, 946, 950, 976, 997, 1036, 1044, 1052, 1065, 1113, 1152, 1158, 1179, 1187, 1195, 1206, 1235, 1251, 1263, 1270, 1279, 1293, 1312, 1327, 1333, 1373, 1381, 1400, 1410, 1415, 1429, 1462, 1476, 1504, 1507, 1532, 1651, 1678, 1819, 1840, 3042, 3066, 3068, 3075, 3091, 3121, 3173, 3465, 3513, 3518, 3529, 3588, 3605, 3617, 3663, 3769
Zero-point energy: 7.732 eV
Entropy at 298.15 K (vibrations below 60 cm^-1 counted as 60): 574.7 J/(mol K)
Rotational constants (GHz): 0.535, 0.304, 0.263